**Conformers (computed, gas phase, atoms numbered as in the SMILES, hydrogens last, ±0.4 kJ/mol)**

C#C/C=C\S[C@@H](C=C)P(C)C:

conformer: shape | energy above the lowest (kJ/mol)
1: C3-C4-S5-C6 171°; C4-S5-C6-C7 63°; S5-C6-C7-C8 -122°; S5-C6-P9-C10 69° | 0.00
2: C3-C4-S5-C6 175°; C4-S5-C6-C7 65°; S5-C6-C7-C8 -122°; S5-C6-P9-C10 72° | 0.06
3: C3-C4-S5-C6 178°; C4-S5-C6-C7 68°; S5-C6-C7-C8 11°; S5-C6-P9-C10 -49° | 2.51
4: C3-C4-S5-C6 172°; C4-S5-C6-C7 -66°; S5-C6-C7-C8 -121°; S5-C6-P9-C10 66° | 2.67
5: C3-C4-S5-C6 175°; C4-S5-C6-C7 64°; S5-C6-C7-C8 -122°; S5-C6-P9-C10 52° | 3.21

C#C/C=C/S[C@@H](C=C)c1ccc(Cl)cc1:

1: C3-C4-S5-C6 152°; C4-S5-C6-C7 61°; S5-C6-C7-C8 -114°; S5-C6-C9-C10 121° | 0.00
2: C3-C4-S5-C6 -153°; C4-S5-C6-C7 172°; S5-C6-C7-C8 124°; S5-C6-C9-C10 132° | 1.64
3: C3-C4-S5-C6 -148°; C4-S5-C6-C7 -174°; S5-C6-C7-C8 -110°; S5-C6-C9-C10 127° | 2.18
4: C3-C4-S5-C6 -178°; C4-S5-C6-C7 169°; S5-C6-C7-C8 126°; S5-C6-C9-C10 -50° | 2.62
5: C3-C4-S5-C6 -171°; C4-S5-C6-C7 -71°; S5-C6-C7-C8 -1°; S5-C6-C9-C10 -104° | 4.91

C#C/C=C\S[C@@H](C=C)c1ccc(Cl)cc1:

1: C3-C4-S5-C6 175°; C4-S5-C6-C7 60°; S5-C6-C7-C8 -116°; S5-C6-C9-C10 -60° | 0.00
2: C3-C4-S5-C6 180°; C4-S5-C6-C7 172°; S5-C6-C7-C8 124°; S5-C6-C9-C10 137° | 0.92
3: C3-C4-S5-C6 166°; C4-S5-C6-C7 -73°; S5-C6-C7-C8 2°; S5-C6-C9-C10 73° | 3.08
4: C3-C4-S5-C6 173°; C4-S5-C6-C7 -73°; S5-C6-C7-C8 1°; S5-C6-C9-C10 70° | 3.09

C#C/C=C/S[C@@H](C=C)c1cccs1:

1: C3-C4-S5-C6 152°; C4-S5-C6-C7 60°; S5-C6-C7-C8 -113°; S5-C6-C9-C10 119° | 0.00
2: C3-C4-S5-C6 -153°; C4-S5-C6-C7 172°; S5-C6-C7-C8 124°; S5-C6-C9-C10 140° | 0.57
3: C3-C4-S5-C6 152°; C4-S5-C6-C7 61°; S5-C6-C7-C8 -114°; S5-C6-C9-C10 -56° | 0.97
4: C3-C4-S5-C6 -158°; C4-S5-C6-C7 -57°; S5-C6-C7-C8 117°; S5-C6-C9-C10 -22° | 1.71